Computed reaction enthalpies from bond strengths (isolated molecules, 298.15 K, bond dissociation enthalpies in kJ/mol, ±1.8 kJ/mol):

CSC(C#N)CCl + hydrogen ([H][H]) -> CSCC#N + chloromethane (CCl); broken C-C in CSC(C#N)CCl 294, H-H in hydrogen ([H][H]) 435; formed C-H in CSCC#N 352, C-H in chloromethane (CCl) 415; ΔH 729 - 767 = -38 kJ/mol